Calculated reaction enthalpies from bond strengths (gas phase, 298.15 K, bond dissociation enthalpies in kJ/mol, machine-learned potential, ±1.9 kJ/mol)

BrC1CCCCC1 (bromocyclohexane) + O (water) -> OC1CCCCC1Br + [H][H] (hydrogen)
Broken: C-H in BrC1CCCCC1 (bromocyclohexane) 403, O-H in O (water) 496
Formed: C-O in OC1CCCCC1Br 395, H-H in [H][H] (hydrogen) 435
ΔH = 899 - 830 = 69 kJ/mol